Computed conformers (isolated molecules, atoms numbered as in the SMILES, hydrogens last, ±0.004 eV)

CO[C@H]1CC[C@H](CNc2noc(C(=O)O)n2)O1

conformer,shape,energy above the lowest (eV)
1,C1-O2-C3-C4 -179°; C5-C6-C7-N8 -171°; C6-C7-N8-C9 -178°; C7-N8-C9-N10 15°; O11-C12-C13-O14 -1°,0.000
2,C1-O2-C3-C4 179°; C5-C6-C7-N8 -177°; C6-C7-N8-C9 -76°; C7-N8-C9-N10 -18°; O11-C12-C13-O14 -3°,0.016
3,C1-O2-C3-C4 179°; C5-C6-C7-N8 -177°; C6-C7-N8-C9 -76°; C7-N8-C9-N10 -17°; O11-C12-C13-O14 179°,0.026
4,C1-O2-C3-C4 -179°; C5-C6-C7-N8 -59°; C6-C7-N8-C9 166°; C7-N8-C9-N10 154°; O11-C12-C13-O14 1°,0.033
5,C1-O2-C3-C4 -179°; C5-C6-C7-N8 -171°; C6-C7-N8-C9 -82°; C7-N8-C9-N10 156°; O11-C12-C13-O14 -176°,0.051

CC(C)O[C@H]1C[C@H](N)[C@H]2N(C)C[C@@H](N)CS[C@]2(Br)C1

conformer,shape,energy above the lowest (eV)
1,C1-C2-O4-C5 172°; C2-O4-C5-C6 175°; C6-C7-N8-H31 171°; C12-C13-N14-H40 -173°; O4 on C5 axial; N8 on C7 equatorial; N10 on C9 equatorial; S16 on C17 equatorial; Br18 on C17 axial,0.000
2,C1-C2-O4-C5 158°; C2-O4-C5-C6 157°; C6-C7-N8-H31 65°; C12-C13-N14-H40 -60°; O4 on C5 axial; N8 on C7 equatorial; N10 on C9 equatorial; S16 on C17 equatorial; Br18 on C17 axial,0.038
3,C1-C2-O4-C5 175°; C2-O4-C5-C6 175°; C6-C7-N8-H31 67°; C12-C13-N14-H40 54°; O4 on C5 axial; N8 on C7 equatorial; N10 on C9 equatorial; S16 on C17 equatorial; Br18 on C17 axial,0.051
4,C1-C2-O4-C5 86°; C2-O4-C5-C6 85°; C6-C7-N8-H31 -178°; C12-C13-N14-H40 57°; O4 on C5 axial; N8 on C7 equatorial; N10 on C9 equatorial; S16 on C17 equatorial; Br18 on C17 axial,0.058
5,C1-C2-O4-C5 69°; C2-O4-C5-C6 130°; C6-C7-N8-H31 -177°; C12-C13-N14-H40 -180°; O4 on C5 axial; N8 on C7 equatorial; N10 on C9 equatorial; S16 on C17 equatorial; Br18 on C17 axial,0.064

CC(C)O[C@H]1C[C@@H](N)[C@H]2N(C)C[C@H](N)CS[C@]2(Br)C1

conformer,shape,energy above the lowest (eV)
1,C1-C2-O4-C5 -78°; C2-O4-C5-C6 162°; C6-C7-N8-H31 -69°; C12-C13-N14-H40 -55°; O4 on C5 axial; N8 on C7 axial; N10 on C9 equatorial; S16 on C17 equatorial; Br18 on C17 axial; hydrogen bond N8-H···O4 2.17 Å,0.000
2,C1-C2-O4-C5 -83°; C2-O4-C5-C6 158°; C6-C7-N8-H31 -72°; C12-C13-N14-H40 -178°,0.075
3,C1-C2-O4-C5 -83°; C2-O4-C5-C6 158°; C6-C7-N8-H31 172°; C12-C13-N14-H40 47°,0.095
4,C1-C2-O4-C5 -84°; C2-O4-C5-C6 156°; C6-C7-N8-H31 170°; C12-C13-N14-H40 -177°,0.099

O=[N+]([O-])c1ccc(C[P@H]c2ccco2)cc1

conformer,shape,energy above the lowest (eV)
1,O1-N2-C4-C5 179°; C6-C7-C8-P9 91°; C7-C8-P9-C10 -69°; C8-P9-C10-C11 124°,0.000
2,O1-N2-C4-C5 2°; C6-C7-C8-P9 -86°; C7-C8-P9-C10 49°; C8-P9-C10-C11 -99°,0.027
3,O1-N2-C4-C5 0°; C6-C7-C8-P9 -97°; C7-C8-P9-C10 164°; C8-P9-C10-C11 128°,0.049